# Geometry (calculated, isolated molecules, Å, at the energy minimum)

28
C11H13NO3
H 0.6434 -0.3961 0.0488
H -1.1736 -1.2407 3.9484
H -1.4192 1.2233 3.2657
C -0.7099 0.7530 -2.8380
C -0.1608 -1.2090 3.5460
H -1.7907 2.3323 -1.0623
H -1.6462 2.4808 1.2713
H 1.7426 -1.9328 -1.5565
H 0.4386 -1.9370 4.0892
N 1.4322 -1.9704 -4.1895
H 0.0349 2.2292 3.0855
O 1.1654 -1.8492 -5.3772
C 1.0528 -1.1760 -1.8952
C -0.4600 0.6699 -1.4596
C -1.1411 1.6138 -0.5817
C 0.7773 -1.0596 -3.2488
O -0.3300 0.9130 1.5403
C -1.0750 1.7175 0.7550
H 1.4513 0.2080 3.2996
H -1.3955 1.5049 -3.2047
O 2.2081 -2.7988 -3.7335
C -0.3767 1.2289 2.9342
H -0.2902 -0.0449 -4.7981
H 0.4678 0.4856 4.7251
C -0.1002 -0.1040 -3.7383
C 0.4275 0.1882 3.6758
H -0.2061 -1.5170 2.5032
C 0.4335 -0.3130 -1.0045

Structure: CCCO/C=C\c1ccc([N+](=O)[O-])cc1

27
C9H17P
H 1.8488 1.9550 1.0727
P -1.3877 -0.6302 -1.0129
C 0.8072 -1.8723 1.3578
C 2.0343 1.3868 0.1592
H 3.1504 0.1016 1.5404
C 0.4006 -0.4341 1.1378
C -2.2458 0.7130 -1.9279
H 0.6832 0.1523 2.0067
H 0.8880 0.7653 -1.5685
C 1.6161 -0.9813 0.4534
H -2.7094 1.4315 -1.2490
H -3.0171 0.2776 -2.5621
H -3.5269 -1.6330 -0.4486
H -3.1805 -0.2657 0.6293
H 0.3002 2.2318 -0.8201
H -1.0863 1.0638 0.6881
H 3.5416 -0.1973 -0.1496
C 2.7263 0.0315 0.5380
C -0.3994 0.3954 0.1579
H -2.3611 -1.8221 0.8629
H 0.3000 -2.6820 0.8508
H -1.5397 1.2357 -2.5715
H 2.7022 1.9968 -0.4498
C -2.7462 -1.1266 0.1181
C 0.6878 1.2359 -0.6004
H 1.3841 -1.2304 -0.5773
H 1.1294 -2.0990 2.3646

Structure: CP(C)[C@@H]1CCC[C@H]2C[C@@H]21

22
C9H10FNO
C 0.7192 -0.7902 -1.3894
H -0.5417 2.0532 0.0048
C 1.7801 -1.6713 -1.2296
H 1.3038 1.2674 1.2313
C -1.9430 0.5071 -0.4532
F 3.6822 -2.3200 -0.0157
N -2.5673 0.2773 0.6202
C -0.6352 1.2170 -0.6842
H 1.9350 -2.5007 -1.9034
C 0.5346 0.2773 -0.5086
H -2.8457 1.0926 2.5043
C 2.6541 -1.4704 -0.1758
H -1.2671 1.4932 1.8148
O -2.4531 0.0355 -1.6205
C 2.5053 -0.4261 0.7153
H 0.0215 -0.9343 -2.2029
H -3.2538 -0.4446 -1.3743
H -1.5939 -0.1373 2.4103
C -2.0307 0.7157 1.8903
C 1.4345 0.4454 0.5399
H -0.6496 1.6171 -1.6967
H 3.2109 -0.3039 1.5231

Structure: C/N=C(/O)Cc1ccc(F)cc1

23
C7H12N2O2
H -1.7224 -0.0642 2.0992
C -1.5410 0.0332 -0.5067
C 2.5677 1.3977 1.1684
H 1.1849 -1.7957 -1.5991
H -2.3671 0.5560 -1.0003
H -1.1545 -1.4179 -2.0176
H -3.3477 0.1400 1.3822
C 1.5788 0.3009 0.8640
H -0.9837 0.7584 0.0943
C 0.6593 -1.1608 -0.8883
H 0.3600 -1.7529 -0.0271
O 0.8433 -0.1624 1.7188
H 2.0147 2.2919 1.4483
C -0.2519 0.3767 -2.5718
H 3.1637 1.0936 2.0247
N 1.5582 -0.1288 -0.4276
H 2.1418 0.3379 -1.0985
O -2.0158 -1.0179 0.2914
H -2.8695 -1.4232 2.0764
C -2.5153 -0.5539 1.5313
N 0.0878 1.1586 -3.3535
H 3.2230 1.6307 0.3323
C -0.6142 -0.5978 -1.5408

Structure: COC[C@@H](C#N)CNC(C)=O

29
C11H16N2
C 1.0062 -1.9548 1.2481
N -2.0294 0.7335 -0.5148
H -1.0068 -2.3293 0.3888
H 1.3872 -1.3201 2.0462
H 2.8137 -1.9049 0.0882
H -3.7249 0.9263 0.6735
C 1.5813 -0.2969 -0.6007
H 1.1693 -2.9945 1.5413
H 1.0437 -0.9418 -2.5715
H 1.4060 -2.4039 -0.8247
N -1.0454 -0.7848 1.7567
H 0.7623 1.3375 -3.4673
H 1.7654 2.9551 0.3679
C -0.4603 -1.7034 1.1065
C 1.2134 -0.0877 -1.9287
C 1.2504 2.2999 -1.6117
H -2.2354 1.5856 -1.0183
H -2.8726 -1.3727 0.8530
H 2.0468 0.6834 1.2560
C -2.6550 0.7597 0.8033
H 1.1204 3.3006 -1.9989
H -1.0213 0.7007 -0.4168
C 1.7529 -1.6977 -0.0677
C 1.0510 1.1987 -2.4350
H -2.9852 -0.5773 2.4439
C 1.7784 0.8184 0.2170
H -2.2684 1.5473 1.4594
C 1.6145 2.1048 -0.2824
C -2.4583 -0.5816 1.4892

Structure: NCC/N=C/CCc1ccccc1

29
C11H16N2
C 0.6207 2.2677 -0.5213
H 1.5165 -3.4286 0.1389
H -3.4565 0.0261 -0.7925
C 1.5960 1.3211 -1.2392
C -1.6566 0.5819 2.0205
H 0.2142 1.6299 2.0957
H 1.8058 -1.9940 -1.8370
C -0.5434 1.5377 0.0928
H 2.9546 0.8810 0.4262
H 0.5071 -1.8671 1.6004
C -2.6918 0.1265 1.2125
H 0.4051 -1.0232 -1.3496
C -2.6537 0.3731 -0.1569
C 0.6867 -2.8003 -0.1845
N -0.0827 -2.4237 0.9933
H -3.5201 -0.4161 1.6455
H 2.3742 1.9191 -1.7193
C 2.2681 0.3910 -0.2664
C -1.5879 1.0741 -0.7088
H 0.2559 3.0034 -1.2394
H -1.5690 1.2703 -1.7741
C 1.2405 -1.6236 -0.9768
N 2.1480 -0.8657 -0.1267
H -1.6763 0.3907 3.0841
H 1.0764 0.7748 -2.0234
H 0.0533 -3.4033 -0.8368
H -0.8514 -1.8192 0.7264
C -0.5900 1.2793 1.4614
H 1.1564 2.8172 0.2552

Structure: NCC/N=C\CCc1ccccc1